Computed tautomers (isolated molecules, 298.15 K, ±0.7 kcal/mol):

{"tautomer_a": "CC(C)c1cccc(S(=O)(=O)NCC(=O)O)c1", "tautomer_b": "CC(C)c1cccc(S(=O)(=O)NC=C(O)O)c1", "delta_h_a_to_b_kcal_per_mol": 19.3, "delta_g_a_to_b_kcal_per_mol": 19.7}